Computed reaction thermochemistry (isolated molecules, 298.15 K, ±1.7 to 3 kJ/mol)

reaction: type | ΔH (kJ/mol) | ΔG (kJ/mol) | log10 K
C=COC(C=CC)[Si](C)(C)C + bromine, BrBr ⇌ CC=CC(OC(Br)CBr)[Si](C)(C)C: addition of bromine to the C=C bond | -128.4 | -79.9 | 14.0
C=COC(C=CC)[Si](C)(C)C + chlorine, ClCl ⇌ C=COC(C=CCCl)[Si](C)(C)C + hydrogen chloride, Cl: chlorination of a saturated carbon | -118.0 | -114.7 | 20.1
C=COC(C=CC)[Si](C)(C)C + methane, C ⇌ C=COC[Si](C)(C)C + CC=CC: exchange of groups with methane | 20.0 | 10.5 | -1.8
C=COC(C=CC)[Si](C)(C)C + 1,3-butadiene, C=CC=C ⇌ C=COC(C1CC=CCC1C)[Si](C)(C)C: Diels-Alder reaction with 1,3-butadiene | -148.3 | -80.6 | 14.1
C=COC(C=CC)[Si](C)(C)C + hydrogen chloride, Cl ⇌ C=COC(C(Cl)CC)[Si](C)(C)C: addition of hydrogen chloride to the C=C bond | -51.2 | 0.0 | 0.0
C=COC(C=CC)[Si](C)(C)C + hydrogen chloride, Cl ⇌ C=COC(CC(C)Cl)[Si](C)(C)C: addition of hydrogen chloride to the C=C bond | -61.4 | -13.3 | 2.3
C=COC(C=CC)[Si](C)(C)C + hydrogen bromide, Br ⇌ CC=CC(OCCBr)[Si](C)(C)C: addition of hydrogen bromide to the C=C bond | -54.6 | -11.2 | 2.0
C=COC(C=CC)[Si](C)(C)C + water, O ⇌ C=COC(CC(C)O)[Si](C)(C)C: addition of water to the C=C bond | -40.6 | 11.1 | -2.0
Cc1cc(CO)cc(C#N)n1 + chlorine, ClCl ⇌ N#Cc1cc(CO)cc(CCl)n1 + hydrogen chloride, Cl: chlorination of a saturated carbon | -109.4 | -105.1 | 18.4
Cc1cc(CO)cc(C#N)n1 + nitric acid, O[N+](=O)[O-] ⇌ Cc1nc(C#N)cc(CO)c1[N+](=O)[O-] + water, O: nitration of the aromatic ring with nitric acid | -103.5 | -91.8 | 16.1
Cc1cc(CO)cc(C#N)n1 + chlorine, ClCl ⇌ Cc1nc(C#N)cc(CO)c1Cl + hydrogen chloride, Cl: chlorination of the aromatic ring | -123.1 | -117.4 | 20.6
Cc1cc(CO)cc(C#N)n1 + chlorine, ClCl ⇌ Cc1cc(CO)c(Cl)c(C#N)n1 + hydrogen chloride, Cl: chlorination of the aromatic ring | -115.3 | -111.8 | 19.6
Cc1cc(CO)cc(C#N)n1 + methane, C ⇌ hydrogen cyanide, C#N + Cc1cc(CO)cc(C)n1: exchange of groups with methane | 20.8 | 17.1 | -3.0
C#CC1CN1 + chlorine, ClCl ⇌ C#CC1(Cl)CN1 + hydrogen chloride, Cl: chlorination of a saturated carbon | -112.0 | -109.8 | 19.2
C#CC1CN1 + chlorine, ClCl ⇌ C#CC1NC1Cl + hydrogen chloride, Cl: chlorination of a saturated carbon | -120.7 | -119.1 | 20.9
C#CC1CN1 + hydrogen, [H][H] ⇌ C=CC1CN1: hydrogenation of the C#C bond to C=C | -175.1 | -138.2 | 24.2
C#CC1CN1 + methane, C ⇌ acetylene, C#C + CC1CN1: exchange of groups with methane | 22.4 | 22.6 | -4.0